# Enthalpies of homolysis (computed, isolated molecules, 298.15 K, ±0.5 kcal/mol)

## SC1=CCC1

bond: radicals formed, enthalpy of homolysis (kcal/mol)
- S-H: [S]C1=CCC1 + [H] (hydrogen atom), 78.6
- C-H: SC1=C[CH]C1 + [H] (hydrogen atom), 90.0
- C-S: [SH] (sulfanyl radical) + [C]1=CCC1, 90.0
- C-H: SC1=CC[CH]1 + [H] (hydrogen atom), 92.1
- C-H: SC1=[C]CC1 + [H] (hydrogen atom), 113.0

## C=NOC(=O)CB(O)O

- N-O: C=[N] + [O]C(=O)CB(O)O, 51.0
- C-O: C=N[O] + O=[C]CB(O)O, 73.5
- C-C: C=NO[C]=O + [CH2]B(O)O, 92.2
- C-H: C=NOC(=O)[CH]B(O)O + [H] (hydrogen atom), 93.9
- C-B: [CH2]C(=O)ON=C + O[B]O, 105.2
- C-H: [CH]=NOC(=O)CB(O)O + [H] (hydrogen atom), 107.1
- O-H: C=NOC(=O)CB([O])O + [H] (hydrogen atom), 120.0
- B-O: C=NOC(=O)C[B]O + [OH] (hydroxyl radical), 153.6

## N#CNC(=O)NB(O)O

- C-N: N#C[NH] + O=[C]NB(O)O, 86.6
- N-H: N#C[N]C(=O)NB(O)O + [H] (hydrogen atom), 101.4
- C-N: N#CN[C]=O + [NH]B(O)O, 117.2
- C-N: [C]#N + [NH]C(=O)NB(O)O, 117.7
- N-H: N#CNC(=O)[N]B(O)O + [H] (hydrogen atom), 120.4
- O-H: N#CNC(=O)NB([O])O + [H] (hydrogen atom), 121.8
- B-N: N#CNC([NH])=O + O[B]O, 139.9
- B-O: N#CNC(=O)N[B]O + [OH] (hydroxyl radical), 151.6

## CC(C)(C)C=CO

- C-C: [CH3] (methyl radical) + C[C](C)C=CO, 73.3
- O-H: CC(C)(C)C=C[O] + [H] (hydrogen atom), 82.7
- C-C: C[C](C)C (tert-butyl radical) + [CH]=CO, 98.3
- C-H: [CH2]C(C)(C)C=CO + [H] (hydrogen atom), 101.1
- C-O: [CH]=CC(C)(C)C + [OH] (hydroxyl radical), 108.0
- C-H: CC(C)(C)C=[C]O + [H] (hydrogen atom), 108.7
- C-H: CC(C)(C)[C]=CO + [H] (hydrogen atom), 109.6

## Cc1nnncc1C=O

- C-H: Cc1nnncc1[C]=O + [H] (hydrogen atom), 91.1
- C-H: [CH2]c1nnncc1C=O + [H] (hydrogen atom), 91.2
- C-C: Cc1[c]cnnn1 + [CH]=O (formyl radical), 93.1
- C-C: [CH3] (methyl radical) + O=Cc1[c]nnnc1, 101.6
- C-H: Cc1nnn[c]c1C=O + [H] (hydrogen atom), 107.6

## CN(C)N1CC1

- N-N: C[N]C + C1C[N]1, 58.8
- C-N: [CH3] (methyl radical) + C[N]N1CC1, 70.9
- C-H: [CH2]N(C)N1CC1 + [H] (hydrogen atom), 95.5
- C-H: CN(C)N1[CH]C1 + [H] (hydrogen atom), 105.8